# Binding of pairs of molecules, calculated (isolated molecules, best geometry found, against the relaxed molecules far apart, machine-learned potential, ±0.4 kJ/mol)

| pair | interaction energy (kJ/mol) |
| --- | --- |
| CC with CC(=O)O | -9 |
| CC(N)=O with FF | -9 |
| C1CCOC1 with C[N+](=O)[O-] | -30 |